A relaxed molecule, computed positions (Å). Atoms in the order of the SMILES, hydrogens last

## CC(=O)OCO/C=C/c1ccc([N+](=O)[O-])cc1

atom x y z
C1 -1.881 -2.712 -3.370
C2 -2.491 -2.784 -2.007
O3 -3.645 -2.986 -1.753
O4 -1.536 -2.591 -1.050
C5 -2.010 -2.563 0.285
O6 -2.491 -1.300 0.638
C7 -1.580 -0.306 0.800
C8 -0.271 -0.350 0.522
C9 0.649 0.764 0.761
C10 0.223 2.073 1.028
C11 1.135 3.087 1.262
C12 2.491 2.794 1.216
N13 3.459 3.864 1.461
O14 4.646 3.583 1.392
O15 3.021 4.975 1.722
C16 2.953 1.518 0.938
C17 2.025 0.513 0.712
H18 -1.434 -1.731 -3.514
H19 -2.645 -2.890 -4.118
H20 -1.088 -3.453 -3.456
H21 -2.845 -3.243 0.400
H22 -1.158 -2.836 0.904
H23 -2.063 0.570 1.207
H24 0.165 -1.245 0.102
H25 -0.831 2.311 1.041
H26 0.816 4.096 1.470
H27 4.014 1.330 0.905
H28 2.371 -0.489 0.499